Computed bond lengths and angles (isolated molecules, atoms numbered as in the SMILES, hydrogens last)

**N#CCc1cc(Br)n[nH]1**

bond	length (Å)
N1#C2	1.156
C2-C3	1.462
C3-C4	1.500
C4:C5	1.377
C5:C6	1.407
C6-Br7	1.863
C6:N8	1.322
N8:N9	1.346
N9:C4	1.350

angle	value (degrees)
N1-C2-C3	176.6
C2-C3-C4	111.2
C3-C4-C5	130.7
C3-C4-N9	122.8
C5-C4-N9	106.5
C4-C5-C6	103.6
C5-C6-Br7	126.5
C5-C6-N8	113.1
Br7-C6-N8	120.5
C6-N8-N9	103.4
N8-N9-C4	113.3

**CN(C)/C=C/C=C/c1ccc(N)cc1**

bond	length (Å)
C1-N2	1.449
N2-C3	1.444
N2-C4	1.381
C4=C5	1.350
C5-C6	1.444
C6=C7	1.347
C7-C8	1.461
C8:C9	1.398
C9:C10	1.388
C10:C11	1.394
C11-N12	1.399
C11:C13	1.398
C13:C14	1.385
C14:C8	1.401

angle	value (degrees)
C1-N2-C3	114.3
C1-N2-C4	115.7
C3-N2-C4	116.9
N2-C4-C5	127.2
C4-C5-C6	121.9
C5-C6-C7	123.9
C6-C7-C8	127.0
C7-C8-C9	119.2
C7-C8-C14	123.7
C9-C8-C14	117.1
C8-C9-C10	121.9
C9-C10-C11	120.4
C10-C11-N12	120.9
C10-C11-C13	118.4

**CN(C)/C=C/C=C\c1ccc(N)cc1**

bond	length (Å)
C1-N2	1.444
N2-C3	1.449
N2-C4	1.379
C4=C5	1.351
C5-C6	1.447
C6=C7	1.349
C7-C8	1.468
C8:C9	1.399
C9:C10	1.386
C10:C11	1.396
C11-N12	1.399
C11:C13	1.395
C13:C14	1.388
C14:C8	1.399

angle	value (degrees)
C1-N2-C3	114.4
C1-N2-C4	117.1
C3-N2-C4	115.9
N2-C4-C5	127.1
C4-C5-C6	121.0
C5-C6-C7	127.5
C6-C7-C8	127.5
C7-C8-C9	119.7
C7-C8-C14	123.0
C9-C8-C14	117.2
C8-C9-C10	121.7
C9-C10-C11	120.5
C10-C11-N12	120.7
C10-C11-C13	118.5